**Computed isomers (gas phase, 298.15 K)**

**C9H16 (±1.7 kJ/mol)**

| isomer | relative enthalpy (kJ/mol) |
| --- | --- |
| C=C[C@H]1CC[C@@H](CC)C1 | 0 |
| C=CC[C@H]1CC[C@@H](C)C1 | 0 |
| cyclobutylcyclopentane (C1CCC(C2CCC2)C1) | 25 |

**C7H16N4O3S3 (±1.1 kJ/mol)**

| isomer | relative enthalpy (kJ/mol) |
| --- | --- |
| CS[C@H]1C[C@]2(S(N)(=O)=O)[C@@H](CO)NS[C@]12NN | 0 |
| CS[C@H]1C[C@@]2(S(N)(=O)=O)[C@H](CO)NS[C@]12NN | 145 |
| CS[C@H]1C[C@]2(S(N)(=O)=O)[C@@H](CO)NS[C@@]12NN | 177 |
| CS[C@H]1C[C@]2(S(N)(=O)=O)[C@H](CO)NS[C@@]12NN | 181 |

**C18H28N4S2 (±1.4 kJ/mol)**

| isomer | relative enthalpy (kJ/mol) |
| --- | --- |
| CC(C)(C)CS[C@H]1CCC[C@](S)(NCn2nnc3ccccc32)C1 | 0 |
| CC(C)(C)CS[C@H]1CCC[C@@](S)(NCn2nnc3ccccc32)C1 | 3 |

**C8H13NO2 (±0.9 kJ/mol)**

| isomer | relative enthalpy (kJ/mol) |
| --- | --- |
| C=C[C@H](C=O)N/C=C\CCO | 0 |
| C=C[C@H](C=O)N/C=C/CCO | 0 |

**C16H22FN5O (±1.4 kJ/mol)**

| isomer | relative enthalpy (kJ/mol) |
| --- | --- |
| C#Cc1cnc(/N=N/[C@]2(C(C)(C)C)C[C@H](N)C[C@H]2F)cc1NO | 0 |
| C#Cc1cnc(/N=N/[C@]2(C(C)(C)C)C[C@H](N)C[C@@H]2F)cc1NO | 6 |
| C#Cc1cnc(/N=N/[C@]2(C(C)(C)C)C[C@@H](N)C[C@@H]2F)cc1NO | 8 |

**C11H15N3O5S2 (±4 kJ/mol)**

| isomer | relative enthalpy (kJ/mol) |
| --- | --- |
| O=C(OCCC[C@H]1SCC[C@H](C(=O)O)S1)c1nnc(O)[nH]1 | 0 |
| O=C(O)N1[C@H](Sc2cnns2)CCC[C@@]1(CCO)C(=O)O | 35 |
| CCO[C@]1(C(=O)Oc2ccncn2)C[C@H](S)[C@H]1S(N)(=O)=O | 136 |